Distorted molecules: calculated positions (Å) and forces (eV/Å, ±0.009); atoms in the order of the SMILES, hydrogens last

C[S@](=O)[C@H]1C=CC2=CC=C[C@@H]21:

Energy above the relaxed shape: 2.097 eV

21
positions, forces
C 1.845 1.936 -0.970 -0.822 -0.743 0.439
S 1.522 0.329 -1.662 3.936 0.096 -3.184
O 1.393 0.576 -3.170 -0.494 -0.429 2.025
C 0.036 -0.049 -0.968 -3.500 1.447 0.590
C -0.561 -1.353 -1.524 2.522 4.638 0.604
C -1.060 -1.973 -0.550 -3.797 -6.444 4.374
C -0.913 -1.353 0.796 -0.679 -1.523 -2.369
C -1.640 -1.241 1.930 4.004 3.585 -2.310
C -1.150 0.083 2.363 -2.093 1.016 5.793
C -0.224 0.695 1.623 -0.632 0.286 0.764
C 0.028 -0.238 0.594 4.288 -2.559 -3.005
H 1.905 1.763 0.088 -0.016 0.185 0.722
H 0.972 2.533 -1.212 0.254 0.524 -0.133
H 2.809 2.279 -1.301 0.040 0.231 -0.496
H -0.620 0.828 -1.223 0.069 -0.762 0.107
H -0.645 -1.500 -2.508 -0.072 -0.804 -3.495
H -1.626 -2.994 -0.702 1.026 2.148 0.444
H -2.433 -1.720 2.297 -2.722 -1.947 1.252
H -1.480 0.484 3.438 0.656 -0.664 -2.494
H 0.348 1.544 1.885 0.243 0.717 0.180
H 1.144 -0.735 0.717 -2.210 0.998 0.194

Bond to hydrogen, length, relaxed length, force on H away from its neighbour:
C1–H12 1.074 1.089 0.681
C1–H13 1.085 1.087 0.114
C1–H14 1.075 1.088 0.262
C4–H15 1.124 1.093 -0.659
C5–H16 0.998 1.079 3.569
C6–H17 1.177 1.079 -2.414
C8–H18 0.996 1.079 3.563
C9–H19 1.194 1.080 -2.650
C10–H20 1.057 1.079 0.752
C11–H21 1.228 1.101 -2.393

C=CC/C=C/[C@H]1C[C@H]1C(=O)O:

Energy above the relaxed shape: 0.531 eV

23
positions, forces
C -2.721 -0.746 -2.487 -0.037 -0.021 -0.012
C -1.639 -0.263 -3.096 0.016 0.012 -0.015
C -0.444 0.334 -2.403 0.003 -0.033 0.011
C -0.634 0.571 -0.939 -0.018 0.018 -0.002
C 0.077 -0.032 0.016 0.019 -0.014 -0.002
C -0.135 0.221 1.452 -0.014 0.026 -0.048
C 0.147 -0.833 2.472 0.031 -0.034 -0.025
C 1.043 0.372 2.421 0.365 0.380 0.149
C 2.412 0.197 1.902 1.835 0.261 -0.404
O 2.805 -0.718 1.222 -0.494 -0.204 0.028
O 3.321 1.194 2.228 -9.336 1.703 3.913
H -2.811 -0.742 -1.409 -0.001 0.002 0.002
H -3.539 -1.165 -3.056 0.027 0.012 0.016
H -1.585 -0.297 -4.179 -0.002 0.002 0.015
H 0.422 -0.315 -2.559 -0.007 0.004 -0.001
H -0.203 1.280 -2.896 0.001 0.012 -0.007
H -1.408 1.279 -0.658 0.004 -0.003 0.000
H 0.850 -0.743 -0.250 0.003 0.003 0.002
H -0.949 0.898 1.676 0.016 -0.005 0.004
H -0.512 -0.922 3.321 0.013 0.007 0.014
H 0.587 -1.750 2.109 0.000 0.000 -0.005
H 0.938 1.133 3.178 -0.005 -0.005 -0.002
H 4.082 1.026 1.892 7.581 -2.120 -3.627

Bond to hydrogen, length, relaxed length, force on H away from its neighbour:
C1–H12 1.082 1.082 0.002
C1–H13 1.081 1.081 -0.034
C2–H14 1.085 1.085 -0.015
C3–H15 1.093 1.093 -0.008
C3–H16 1.094 1.094 0.014
C4–H17 1.086 1.086 -0.005
C5–H18 1.083 1.083 0.000
C6–H19 1.082 1.082 -0.014
C7–H20 1.078 1.078 0.002
C7–H21 1.080 1.080 0.002
C8–H22 1.079 1.079 -0.004
O11–H23 0.849 0.965 8.654